Reaction enthalpies from bond strengths, calculated (gas phase, 298.15 K, bond dissociation enthalpies in kcal/mol, from a machine-learned potential, ±0.5 kcal/mol)

CSCC(O)CC(C)=O + S (hydrogen sulfide) -> CC(=O)CS + CSCCO: ΔH 10.0 kcal/mol
  broken: C-C in CSCC(O)CC(C)=O 80.8, S-H in S (hydrogen sulfide) 90.9
  formed: C-S in CC(=O)CS 68.3, C-H in CSCCO 93.4